Bond strengths (computed, gas phase, 298.15 K, ±0.02 eV)

COCC(C)(C)N

bond: radicals formed; bond dissociation enthalpy (eV)
- C-C: [CH2]OC + C[C](C)N; 3.468
- C-C: COC[C](C)N + [CH3]; 3.575
- C-O: [CH3] + CC(C)(N)C[O]; 3.627
- C-O: C[O] + [CH2]C(C)(C)N; 3.760
- C-N: COC[C](C)C + [NH2]; 3.792
- C-H: CO[CH]C(C)(C)N + [H]; 4.154
- C-H: [CH2]OCC(C)(C)N + [H]; 4.173
- N-H: COCC(C)(C)[NH] + [H]; 4.381
- C-H: [CH2]C(C)(N)COC + [H]; 4.451

COCC(C)(C)N(C)C

- C-N: COC[C](C)C + C[N]C; 3.236
- C-N: C[N]C(C)(C)COC + [CH3]; 3.252
- C-C: [CH2]OC + C[C](C)N(C)C; 3.326
- C-O: [CH3] + CN(C)C(C)(C)C[O]; 3.438
- C-C: COC[C](C)N(C)C + [CH3]; 3.452
- C-O: C[O] + [CH2]C(C)(C)N(C)C; 3.692
- C-H: [CH2]N(C)C(C)(C)COC + [H]; 3.941
- C-H: CO[CH]C(C)(C)N(C)C + [H]; 4.090
- C-H: [CH2]OCC(C)(C)N(C)C + [H]; 4.167
- C-H: [CH2]C(C)(COC)N(C)C + [H]; 4.407

COCC(C)(C)S

- C-S: COC[C](C)C + [SH]; 3.232
- C-C: [CH2]OC + C[C](C)S; 3.514
- C-O: [CH3] + CC(C)(S)C[O]; 3.618
- C-C: COC[C](C)S + [CH3]; 3.649
- C-O: C[O] + [CH2]C(C)(C)S; 3.711
- S-H: COCC(C)(C)[S] + [H]; 3.820
- C-H: CO[CH]C(C)(C)S + [H]; 4.080
- C-H: [CH2]OCC(C)(C)S + [H]; 4.185
- C-H: [CH2]C(C)(S)COC + [H]; 4.423

CSC(C)(C)CBr

- C-S: C[S] + C[C](C)CBr; 2.870
- C-Br: [CH2]C(C)(C)SC + [Br]; 3.055
- C-S: [CH3] + CC(C)([S])CBr; 3.201
- C-C: CS[C](C)CBr + [CH3]; 3.376
- C-C: CS[C](C)C + [CH2]Br; 3.605
- C-H: [CH2]SC(C)(C)CBr + [H]; 4.065
- C-H: CSC(C)(C)[CH]Br + [H]; 4.266
- C-H: [CH2]C(C)(CBr)SC + [H]; 4.370

CSC(C)(C)CC(C)=O

- C-S: C[S] + C[C](C)CC(C)=O; 2.989
- C-S: [CH3] + CC(=O)CC(C)(C)[S]; 3.145
- C-C: CS[C](C)C + [CH2]C(C)=O; 3.275
- C-C: CS[C](C)CC(C)=O + [CH3]; 3.489
- C-C: [CH2]C(C)(C)SC + C[C]=O; 3.518
- C-C: CSC(C)(C)C[C]=O + [CH3]; 3.627
- C-H: CSC(C)(C)[CH]C(C)=O + [H]; 4.024
- C-H: [CH2]SC(C)(C)CC(C)=O + [H]; 4.039
- C-H: [CH2]C(=O)CC(C)(C)SC + [H]; 4.148
- C-H: [CH2]C(C)(CC(C)=O)SC + [H]; 4.368

CSC(C)(C)CC(C)C

- C-S: C[S] + C[C](C)CC(C)C; 2.966
- C-S: [CH3] + CC(C)CC(C)(C)[S]; 3.190
- C-C: CS[C](C)C + [CH2]C(C)C; 3.461
- C-C: CS[C](C)CC(C)C + [CH3]; 3.464
- C-C: [CH2]C(C)(C)SC + C[CH]C; 3.645
- C-C: C[CH]CC(C)(C)SC + [CH3]; 3.718
- C-H: [CH2]SC(C)(C)CC(C)C + [H]; 4.040
- C-H: CSC(C)(C)C[C](C)C + [H]; 4.125
- C-H: CSC(C)(C)[CH]C(C)C + [H]; 4.148
- C-H: [CH2]C(C)CC(C)(C)SC + [H]; 4.378
- C-H: [CH2]C(C)(CC(C)C)SC + [H]; 4.399

CSC(C)(C)CC1CC1

- C-S: C[S] + C[C](C)CC1CC1; 3.073
- C-S: [CH3] + CC(C)([S])CC1CC1; 3.193
- C-C: CS[C](C)C + [CH2]C1CC1; 3.438
- C-C: CS[C](C)CC1CC1 + [CH3]; 3.581
- C-H: [CH2]SC(C)(C)CC1CC1 + [H]; 4.048
- C-H: CSC(C)(C)[CH]C1CC1 + [H]; 4.135
- C-C: [CH2]C(C)(C)SC + [CH]1CC1; 4.209
- C-H: [CH2]C(C)(CC1CC1)SC + [H]; 4.356
- C-H: CSC(C)(C)C[C]1CC1 + [H]; 4.611
- C-H: CSC(C)(C)CC1[CH]C1 + [H]; 4.717

CSC(C)(C)CCN

- C-S: C[S] + C[C](C)CCN; 3.052
- C-S: [CH3] + CC(C)([S])CCN; 3.119
- C-C: [CH2]C(C)(C)SC + [CH2]N; 3.486
- C-C: CS[C](C)C + [CH2]CN; 3.550
- C-C: CS[C](C)CCN + [CH3]; 3.552
- C-N: [CH2]CC(C)(C)SC + [NH2]; 3.677
- C-H: CSC(C)(C)C[CH]N + [H]; 3.922
- C-H: [CH2]SC(C)(C)CCN + [H]; 4.066
- C-H: CSC(C)(C)[CH]CN + [H]; 4.247
- N-H: CSC(C)(C)CC[NH] + [H]; 4.308
- C-H: [CH2]C(C)(CCN)SC + [H]; 4.365